Computed vibrations (gas phase, harmonic)

N#CCc1ccn[nH]1, C5H5N3:

Harmonic vibrations (cm^-1): 26, 121, 234, 324, 342, 494, 567, 644, 694, 724, 795, 897, 936, 948, 954, 1036, 1058, 1135, 1235, 1238, 1299, 1319, 1377, 1460, 1477, 1515, 1609, 2303, 3067, 3108, 3257, 3273, 3647
Zero-point energy: 61.6 kcal/mol
Entropy at 298.15 K (vibrations below 60 cm^-1 counted as 60): 347.1 J/(mol K)
Rotational constants (GHz): 6.024, 1.426, 1.161

C#C[C@](C)(c1csc(O)n1)[C@]12CS[C@]1([C@@H](CO)C(C)(C)C)CCO2, C18H25NO3S2:

Harmonic vibrations (cm^-1): 23, 48, 55, 62, 91, 95, 134, 148, 165, 190, 196, 202, 210, 221, 238, 242, 259, 273, 276, 287, 294, 306, 323, 326, 351, 362, 368, 378, 392, 403, 409, 418, 430, 455, 474, 484, 493, 525, 553, 574, 580, 590, 608, 614, 658, 666, 683, 696, 718, 726, 740, 756, 775, 790, 830, 845, 870, 900, 918, 918, 927, 943, 947, 954, 961, 968, 971, 1005, 1020, 1044, 1062, 1076, 1090, 1096, 1109, 1122, 1140, 1162, 1165, 1175, 1194, 1210, 1211, 1214, 1235, 1241, 1249, 1261, 1266, 1283, 1316, 1328, 1356, 1362, 1391, 1401, 1404, 1404, 1417, 1435, 1466, 1486, 1491, 1494, 1496, 1500, 1508, 1511, 1514, 1523, 1525, 1530, 1561, 1566, 1615, 2157, 3026, 3035, 3039, 3045, 3066, 3088, 3096, 3103, 3103, 3107, 3108, 3109, 3110, 3117, 3126, 3128, 3140, 3154, 3180, 3181, 3198, 3267, 3457, 3700, 3840
Zero-point energy: 254.7 kcal/mol
Entropy at 298.15 K (vibrations below 60 cm^-1 counted as 60): 664.9 J/(mol K)
Rotational constants (GHz): 0.419, 0.140, 0.135

C#C[C@](C)(c1csc(O)n1)[C@]12CS[C@@]1([C@H](CO)C(C)(C)C)CCO2, C18H25NO3S2:

Harmonic vibrations (cm^-1): 46, 54, 56, 60, 77, 112, 121, 128, 141, 150, 171, 188, 221, 227, 238, 239, 247, 253, 258, 272, 286, 296, 306, 311, 312, 337, 342, 352, 371, 382, 388, 397, 406, 413, 437, 460, 462, 503, 527, 566, 575, 595, 606, 643, 652, 652, 684, 718, 732, 743, 755, 768, 782, 814, 847, 862, 879, 892, 906, 947, 950, 955, 961, 965, 969, 990, 996, 1014, 1044, 1048, 1068, 1082, 1094, 1108, 1115, 1131, 1132, 1160, 1187, 1196, 1204, 1207, 1224, 1231, 1239, 1254, 1259, 1277, 1278, 1313, 1325, 1334, 1362, 1374, 1386, 1396, 1404, 1412, 1425, 1431, 1456, 1479, 1485, 1486, 1491, 1498, 1501, 1507, 1514, 1520, 1527, 1537, 1549, 1551, 1575, 2167, 3023, 3027, 3031, 3037, 3045, 3067, 3073, 3078, 3078, 3080, 3090, 3095, 3097, 3099, 3130, 3134, 3139, 3145, 3147, 3173, 3186, 3270, 3461, 3789, 3847
Zero-point energy: 254.2 kcal/mol
Entropy at 298.15 K (vibrations below 60 cm^-1 counted as 60): 678.3 J/(mol K)
Rotational constants (GHz): 0.279, 0.219, 0.166

C#C[C@](C)(c1csc(O)n1)[C@]12CS[C@@]1([C@@H](CO)C(C)(C)C)CCO2, C18H25NO3S2:

Harmonic vibrations (cm^-1): 40, 54, 62, 72, 95, 108, 126, 140, 146, 171, 188, 198, 205, 223, 229, 241, 246, 249, 261, 278, 293, 295, 304, 317, 324, 336, 358, 374, 379, 389, 400, 402, 411, 422, 462, 476, 525, 541, 563, 564, 582, 605, 614, 638, 645, 654, 680, 700, 714, 731, 749, 754, 769, 806, 860, 874, 877, 890, 909, 942, 947, 958, 964, 970, 979, 988, 1014, 1038, 1050, 1052, 1074, 1084, 1090, 1105, 1113, 1127, 1142, 1151, 1175, 1182, 1208, 1215, 1219, 1230, 1243, 1250, 1263, 1267, 1283, 1324, 1333, 1344, 1351, 1397, 1398, 1400, 1401, 1406, 1416, 1432, 1439, 1477, 1482, 1486, 1495, 1498, 1503, 1505, 1514, 1522, 1523, 1527, 1542, 1559, 1578, 2167, 3014, 3023, 3030, 3034, 3046, 3056, 3077, 3084, 3089, 3092, 3095, 3100, 3108, 3128, 3134, 3141, 3143, 3148, 3151, 3164, 3173, 3264, 3457, 3744, 3790
Zero-point energy: 254.7 kcal/mol
Entropy at 298.15 K (vibrations below 60 cm^-1 counted as 60): 669.1 J/(mol K)
Rotational constants (GHz): 0.289, 0.199, 0.170

CC(C)(C)c1[nH]cnc1CO[C@]12SCCC[C@H]1SC[C@H]2S, C15H24N2OS3:

Harmonic vibrations (cm^-1): 18, 27, 37, 59, 73, 114, 128, 130, 147, 148, 167, 203, 220, 231, 236, 242, 257, 273, 278, 320, 326, 331, 333, 345, 358, 368, 410, 420, 442, 463, 490, 494, 528, 545, 588, 600, 626, 683, 698, 720, 732, 758, 784, 804, 822, 851, 864, 869, 873, 933, 946, 952, 953, 961, 963, 971, 995, 1007, 1027, 1044, 1056, 1058, 1074, 1088, 1099, 1136, 1147, 1156, 1161, 1191, 1197, 1210, 1242, 1247, 1249, 1256, 1267, 1300, 1304, 1309, 1314, 1320, 1326, 1367, 1382, 1384, 1398, 1402, 1406, 1410, 1432, 1476, 1478, 1482, 1486, 1486, 1490, 1492, 1494, 1500, 1513, 1516, 1528, 1531, 1624, 2694, 3023, 3029, 3030, 3034, 3038, 3048, 3048, 3053, 3065, 3074, 3076, 3090, 3096, 3105, 3107, 3112, 3113, 3115, 3125, 3131, 3136, 3258, 3675
Zero-point energy: 236.5 kcal/mol
Entropy at 298.15 K (vibrations below 60 cm^-1 counted as 60): 637.5 J/(mol K)
Rotational constants (GHz): 0.402, 0.162, 0.141

CC(C)(C)c1[nH]cnc1CO[C@]12SCCC[C@@H]1SC[C@@H]2S, C15H24N2OS3:

Harmonic vibrations (cm^-1): 21, 39, 43, 56, 103, 108, 140, 144, 147, 152, 164, 209, 224, 237, 245, 273, 293, 302, 313, 319, 324, 331, 338, 362, 368, 385, 405, 440, 453, 460, 494, 510, 512, 557, 589, 607, 672, 682, 686, 724, 733, 770, 799, 819, 824, 851, 852, 887, 907, 933, 946, 952, 953, 963, 964, 977, 992, 1012, 1033, 1045, 1051, 1058, 1059, 1077, 1102, 1124, 1144, 1158, 1173, 1178, 1197, 1212, 1243, 1247, 1252, 1264, 1270, 1279, 1304, 1312, 1322, 1326, 1329, 1360, 1382, 1384, 1397, 1399, 1405, 1406, 1433, 1465, 1480, 1483, 1484, 1486, 1488, 1493, 1495, 1502, 1515, 1517, 1528, 1531, 1624, 2588, 3023, 3030, 3030, 3034, 3043, 3045, 3050, 3057, 3065, 3076, 3079, 3096, 3103, 3106, 3108, 3109, 3114, 3122, 3129, 3133, 3145, 3262, 3675
Zero-point energy: 237.0 kcal/mol
Entropy at 298.15 K (vibrations below 60 cm^-1 counted as 60): 626.7 J/(mol K)
Rotational constants (GHz): 0.342, 0.193, 0.165